Reaction enthalpies from bond strengths (computed, isolated molecules, 298.15 K, bond dissociation enthalpies in kcal/mol, ±0.6 kcal/mol)

O=P(O)(O)OCCCCC(F)(F)F + CCl (chloromethane) → CCCOP(=O)(O)O + FC(F)(F)CCCl: ΔH 1.2 kcal/mol
  broken: C-C in O=P(O)(O)OCCCCC(F)(F)F 92.4, C-Cl in CCl (chloromethane) 83.6
  formed: C-C in CCCOP(=O)(O)O 91.1, C-Cl in FC(F)(F)CCCl 83.7